Distorted molecules: calculated positions (Å) and forces (kcal/mol/Å, ±0.2); atoms in the order of the SMILES, hydrogens last

C#CCSCc1ccccc1:

Energy above the relaxed shape: 22.4 kcal/mol

{"atoms": ["C", "C", "C", "S", "C", "C", "C", "C", "C", "C", "C", "H", "H", "H", "H", "H", "H", "H", "H", "H", "H"],
 "positions": [[2.738, -0.314, 2.453], [1.577, -0.626, 2.362], [0.178, -1.0, 2.206], [-0.114, -2.643, 0.81], [0.597, -1.591, -0.456], [-0.134, -0.341, -0.847], [-1.433, -0.407, -1.354], [-2.115, 0.752, -1.698], [-1.51, 1.995, -1.532], [-0.221, 2.07, -1.022], [0.463, 0.906, -0.681], [3.759, -0.044, 2.554], [-0.234, -1.347, 3.153], [-0.408, -0.141, 1.876], [0.501, -2.361, -1.222], [1.657, -1.391, -0.304], [-1.91, -1.372, -1.47], [-3.119, 0.687, -2.096], [-2.041, 2.898, -1.799], [0.255, 3.031, -0.886], [1.466, 0.964, -0.276]],
 "forces": [[3.4, 0.8, 0.0], [-15.3, -13.0, -10.3], [-3.3, -31.4, -3.5], [12.2, 74.0, 61.5], [-0.7, -19.2, -25.3], [-4.3, -3.0, 5.6], [0.0, 0.5, 0.0], [-0.8, -0.2, -0.7], [-0.2, 0.0, -0.1], [0.4, -0.6, 0.0], [0.7, -0.6, -0.2], [0.2, 0.5, 0.5], [0.7, -5.1, -4.0], [-1.5, -9.7, -10.5], [9.4, 9.4, -19.4], [-1.8, -2.7, 5.7], [0.1, 0.1, 0.2], [0.7, 0.1, 0.3], [-0.1, 0.0, 0.0], [0.1, 0.1, 0.0], [0.0, 0.0, 0.2]]}

CCC1=C[C@H](Br)C1:

Energy above the relaxed shape: 135.3 kcal/mol

{"atoms": ["C", "C", "C", "C", "C", "Br", "C", "H", "H", "H", "H", "H", "H", "H", "H", "H"],
 "positions": [[1.265, 1.418, 0.942], [0.948, 1.215, -0.555], [-0.118, -0.05, -0.457], [-1.15, -0.121, -1.152], [-1.391, -1.548, -0.687], [-3.018, -2.106, 0.448], [-0.167, -1.333, 0.38], [1.989, 2.457, 1.098], [0.253, 1.908, 1.398], [1.452, 0.802, 1.732], [0.759, 1.784, -1.151], [1.941, 0.648, -0.762], [-1.685, 0.436, -1.791], [-1.486, -2.461, -1.402], [-0.254, -1.147, 1.297], [0.663, -2.193, -0.016]],
 "forces": [[-62.3, 220.2, -7.9], [133.2, -424.6, 332.9], [172.6, 94.5, 48.6], [-102.8, -103.0, -13.5], [-30.8, -36.6, 33.6], [2.5, 13.6, -10.1], [62.2, -70.7, -280.3], [-36.4, -70.6, -9.5], [43.3, -18.5, -19.0], [27.3, -66.3, 20.1], [-93.9, 283.0, -259.6], [-34.8, 20.9, -22.8], [-32.9, 44.7, -52.5], [23.0, 43.0, 25.6], [-29.0, 12.7, 172.1], [-41.3, 57.6, 42.1]]}

CC(=O)O/C=C/CCl:

Energy above the relaxed shape: 4.8 kcal/mol

{"atoms": ["C", "C", "O", "O", "C", "C", "C", "Cl", "H", "H", "H", "H", "H", "H", "H"],
 "positions": [[2.018, -1.702, 1.619], [1.628, -0.741, 0.538], [2.394, -0.283, -0.278], [0.281, -0.449, 0.601], [-0.218, 0.355, -0.388], [-1.482, 0.723, -0.375], [-2.055, 1.634, -1.388], [-3.305, 0.745, -2.39], [1.487, -2.601, 1.464], [3.1, -1.811, 1.656], [1.636, -1.295, 2.62], [0.499, 0.737, -1.148], [-2.155, 0.371, 0.425], [-2.585, 2.422, -0.951], [-1.278, 2.001, -2.108]],
 "forces": [[-9.8, 42.0, 38.8], [15.5, 6.8, -8.0], [-20.4, -4.2, 10.6], [15.5, -6.1, -3.1], [26.4, 16.6, -20.6], [-26.7, -3.0, 17.9], [26.5, -27.1, -36.1], [7.6, 5.9, 5.0], [-6.8, -26.8, -3.9], [-5.9, -3.2, -3.0], [14.0, -11.9, -31.8], [-11.4, -13.7, 17.4], [9.7, 3.3, -11.7], [-15.5, 27.9, 12.0], [-18.7, -6.4, 16.5]]}

CC(=O)NCC(=S)CCO:

Energy above the relaxed shape: 74.8 kcal/mol

{"atoms": ["C", "C", "O", "N", "C", "C", "S", "C", "C", "O", "H", "H", "H", "H", "H", "H", "H", "H", "H", "H", "H"],
 "positions": [[2.549, -1.136, -1.72], [1.42, -0.337, -0.911], [1.743, 0.084, 0.28], [0.527, 0.037, -1.668], [-0.663, 0.631, -0.944], [-1.395, -0.285, -0.067], [-1.333, -1.862, -0.059], [-2.078, 0.41, 1.163], [-1.095, 0.617, 2.202], [0.032, 1.457, 2.165], [2.244, -1.547, -2.665], [2.768, -2.075, -1.039], [3.59, -0.487, -1.696], [0.205, -0.483, -2.575], [-1.411, 0.956, -1.745], [-0.357, 1.399, -0.297], [-2.328, 1.59, 0.838], [-2.927, -0.115, 1.494], [-1.549, 1.034, 3.272], [-0.72, -0.369, 2.645], [0.725, 1.168, 1.594]],
 "forces": [[46.0, -8.2, 88.9], [236.3, -37.4, 103.2], [-49.3, -30.9, -80.6], [-213.9, 40.5, -94.3], [-12.2, -8.2, -70.8], [-23.8, 14.8, 55.9], [1.6, -43.0, -10.4], [13.3, 100.2, -98.4], [40.9, -25.4, 175.2], [-25.4, 31.6, -11.8], [-0.3, 8.3, -13.7], [-5.2, 41.4, -29.7], [-67.1, -37.6, -8.6], [35.1, 26.5, 59.0], [25.0, 2.8, 25.6], [14.4, 34.7, 4.3], [-0.7, -69.1, 12.0], [-21.2, -12.1, 9.0], [2.1, -19.8, -67.8], [-11.9, 13.7, -25.7], [16.2, -22.8, -21.5]]}

C=C[C@H](N/C=C/C(=O)OC)C(F)F:

Energy above the relaxed shape: 6.2 kcal/mol

{"atoms": ["C", "C", "C", "N", "C", "C", "C", "O", "O", "C", "C", "F", "F", "H", "H", "H", "H", "H", "H", "H", "H", "H", "H", "H"],
 "positions": [[1.447, -0.907, 2.148], [0.793, 0.26, 2.461], [0.62, 1.324, 1.353], [1.227, 1.082, 0.07], [0.656, 0.287, -0.878], [-0.567, -0.275, -0.841], [-1.003, -1.046, -2.002], [-0.37, -1.236, -3.017], [-2.239, -1.55, -1.807], [-2.736, -2.326, -2.9], [1.133, 2.666, 1.843], [2.484, 2.616, 1.994], [0.601, 2.956, 3.055], [1.851, -1.147, 1.174], [1.555, -1.645, 2.928], [0.416, 0.454, 3.363], [-0.453, 1.465, 1.193], [2.225, 1.196, 0.026], [1.264, 0.126, -1.76], [-1.232, -0.207, 0.004], [-2.778, -1.725, -3.804], [-2.096, -3.187, -3.077], [-3.73, -2.643, -2.604], [0.902, 3.478, 1.157]],
 "forces": [[-26.2, 35.9, 28.8], [65.1, -51.4, -128.8], [-6.4, 0.1, 20.1], [0.9, -3.6, 7.9], [-1.0, -1.5, -0.9], [1.2, 0.5, -0.2], [-0.5, -0.6, -0.4], [-0.2, 0.2, 0.4], [0.3, -0.1, -0.7], [0.2, 0.1, 0.6], [-0.1, 1.1, -2.6], [-0.1, -0.1, -0.2], [-0.3, -0.1, 0.3], [-2.6, 5.3, 0.4], [1.7, -2.9, -1.1], [-31.9, 15.7, 76.9], [0.6, 0.9, -1.3], [-0.4, -0.2, 0.3], [-0.1, 0.3, 0.0], [-0.3, -0.1, 0.4], [0.0, 0.0, -0.1], [-0.1, 0.2, 0.0], [0.0, 0.0, 0.0], [0.3, 0.6, 0.2]]}

CC(=O)N/C=C/C=C\C=C\c1ccc(C#N)cc1:

Energy above the relaxed shape: 16.2 kcal/mol

{"atoms": ["C", "C", "O", "N", "C", "C", "C", "C", "C", "C", "C", "C", "C", "C", "C", "N", "C", "C", "H", "H", "H", "H", "H", "H", "H", "H", "H", "H", "H", "H", "H", "H"],
 "positions": [[-3.94, 2.127, -4.756], [-2.602, 1.459, -4.91], [-2.058, 1.224, -5.922], [-2.059, 1.147, -3.657], [-0.782, 0.508, -3.549], [-0.237, 0.122, -2.425], [1.021, -0.49, -2.353], [1.718, -0.889, -1.21], [1.292, -0.654, 0.143], [2.04, -1.07, 1.174], [1.658, -0.899, 2.592], [0.576, -0.081, 2.994], [0.293, 0.067, 4.324], [1.02, -0.663, 5.345], [0.679, -0.495, 6.68], [0.421, -0.405, 7.848], [2.125, -1.417, 4.899], [2.414, -1.541, 3.564], [-4.694, 1.356, -4.937], [-4.15, 2.596, -3.849], [-4.026, 2.877, -5.599], [-2.551, 1.399, -2.846], [-0.332, 0.291, -4.498], [-0.709, 0.381, -1.47], [1.501, -0.686, -3.344], [2.658, -1.387, -1.377], [0.314, -0.191, 0.295], [2.947, -1.591, 0.996], [0.001, 0.484, 2.258], [-0.567, 0.669, 4.663], [2.697, -1.95, 5.653], [3.25, -2.218, 3.246]],
 "forces": [[-7.3, -0.3, -75.0], [-24.1, 19.6, 92.7], [29.1, -15.2, -62.6], [49.5, -22.8, -33.5], [-57.1, 21.1, -39.7], [-6.8, 14.1, 62.2], [59.3, -33.8, 6.6], [-29.2, 20.3, -42.3], [-5.1, -5.9, -14.9], [-25.5, 10.8, 31.0], [0.1, 6.1, -20.0], [11.3, 0.6, -9.6], [-13.7, -12.6, 43.5], [7.2, 20.6, -79.5], [-21.4, 2.9, 119.7], [17.5, -4.7, -87.2], [-15.2, -3.3, 37.3], [21.9, -20.4, -15.9], [-0.9, 3.6, -0.1], [-0.1, 14.9, 35.0], [-0.6, -19.1, 23.0], [-11.2, 5.4, 20.9], [0.8, 1.8, -7.3], [-2.1, -3.8, -9.1], [-7.4, 0.8, 22.4], [5.1, -1.1, 2.9], [9.2, -1.2, 1.4], [16.4, -7.6, -4.3], [4.5, -5.8, 6.0], [13.9, -5.8, -7.1], [1.1, 1.3, -4.7], [-19.2, 19.5, 8.2]]}